**Computed geometry (isolated molecules, Å, at the energy minimum)**

25
C9H8N2O6
H 0.4431 0.7761 2.6897
H 2.8626 2.2261 2.6739
C 1.0009 0.6254 -0.6246
N -3.8827 -3.1798 -1.3116
C -2.9380 -2.5087 -1.2935
H -1.0125 -2.4540 -3.1990
O 0.6136 1.4269 0.3537
O 1.1612 -0.9782 -3.0791
C -1.7631 -1.7200 -1.3425
H 1.8148 -0.3696 -2.6705
C 0.1784 -1.0468 -2.2006
O 1.1103 1.3282 3.1149
O 2.0711 0.7119 -1.2139
O -1.1350 -0.2247 1.8574
C 0.0147 -0.3718 -1.0021
H -3.3870 -0.5695 1.8329
C -1.7798 -0.5305 0.8863
C 1.6087 2.2854 0.9519
C 2.1326 1.5838 2.1828
H 2.3950 2.4971 0.2320
C -1.2275 -0.8145 -0.4499
H 1.0731 3.1908 1.2207
O -3.1101 -0.6984 0.9165
N -0.8870 -1.8481 -2.4067
H 2.6426 0.6627 1.8811

Structure: N#Cc1[nH]c(O)c(C(=O)OCCO)c1C(=O)O

34
C11H15FN2O5
N 0.4986 -2.0575 -2.1615
C -0.1933 0.7790 2.6418
C 0.9816 -1.2691 -1.1274
H 0.7611 -3.0069 -2.3508
C 0.3228 -0.0546 -1.1770
H -1.8624 1.9757 1.9858
H -3.0084 -0.1334 -3.5593
C -0.4559 -1.3872 -2.8430
C -0.4433 1.9479 -0.1675
C -1.8921 -1.1971 -4.6988
H 2.8459 -0.2553 3.9547
H 1.5213 1.7653 3.4974
H -0.3912 -0.0209 1.9277
O -1.0585 -2.0089 -3.8627
O -3.1099 -0.9067 -4.1198
H 1.2717 -0.3168 4.7429
H -0.6477 2.8621 2.9159
H 2.0285 -1.7416 2.4490
H 1.8588 0.9029 2.0073
O 0.5919 0.9588 -0.3431
C 1.9894 -1.6751 -0.2386
H -1.3363 -0.2979 -4.9678
N 2.8146 -1.9863 0.5165
C 1.7705 -0.3331 3.7727
H -0.7365 0.5109 3.5536
H -0.3941 2.6450 -1.0014
H -1.4110 1.4349 -0.1396
H -2.0741 -1.8209 -5.5651
C 1.2974 0.8494 2.9411
O 1.4459 -1.5865 3.1994
C -0.7880 2.0888 2.1627
F -1.4234 0.8359 -2.6657
O -0.1921 2.6386 0.9825
C -0.5820 -0.1394 -2.2619

Structure: N#Cc1[nH]c(OCO)c(F)c1OCOCCCCO

26
C9H6N8O3
H -2.9774 -0.1878 1.2373
N 3.4024 -0.0144 1.8161
O -0.7547 -0.0528 1.0778
N -4.8368 0.3993 -2.0391
C -3.5032 -0.0263 0.3128
H 0.9249 0.0589 -1.5822
O 2.5142 -0.7724 -2.4697
C 2.1001 0.3514 1.5140
C 3.1117 -0.4868 -0.2947
N -1.4796 0.2756 -1.0701
C -2.8493 0.2162 -0.8872
N -5.5325 0.1727 -0.9425
H -1.2118 0.5057 -2.0145
C 4.0236 -0.5194 0.7382
H 5.0385 -0.8696 0.7477
C 1.8841 0.0548 0.1794
N -3.5202 0.4238 -2.0272
C -0.5196 0.1368 -0.0931
N 3.3951 -0.9269 -1.6190
H -5.5055 -0.2084 1.0675
H 3.8100 0.0939 2.7276
N 0.7925 1.5764 3.3573
C 1.3222 1.0056 2.4989
O 4.4866 -1.4239 -1.8382
C -4.8765 -0.0332 0.2066
N 0.7610 0.2509 -0.6036

Structure: N#Cc1[nH]cc([N+](=O)[O-])c1NC(=O)Nc1ccnnn1

26
C12H7N5OS
C 0.1533 -0.9710 -1.5412
C 0.8299 1.4031 -1.2885
C -0.1177 -3.7268 -2.7930
C -0.3143 0.3062 0.5706
C -0.0249 -3.4027 -1.4635
N -0.1288 -5.6066 -1.2181
H -0.8248 -0.5390 1.0139
H 1.2035 1.3000 -2.2963
N -1.8691 0.5421 4.3716
H -0.4747 3.7327 3.5689
H 1.4069 3.4424 -1.0734
H -0.1244 -3.0598 -3.6342
C -1.3214 1.1604 3.5564
C -0.6536 1.9000 2.5579
N -0.2911 3.2094 2.7308
C 0.4074 2.6663 0.6996
N -0.0324 -4.4715 -0.6152
O 0.1803 -0.9182 -2.7578
C 0.2183 0.2557 -0.6931
H 0.6979 4.7089 1.5997
C 0.9355 2.5848 -0.6149
S -0.2156 -5.4091 -2.8746
N 0.0673 -2.1556 -0.8627
C 0.3449 3.6945 1.6358
H 0.1713 -2.1695 0.1373
C -0.2241 1.5233 1.2840

Structure: N#Cc1[nH]cc2ccc(C(=O)Nc3csnn3)cc12

27
C10H10N6O
N -1.6639 -0.4988 2.9213
C -0.9430 1.2534 -2.0420
C 1.9977 1.5324 0.2966
C 1.4314 -1.7608 1.6442
C 0.1025 -1.3124 1.8058
H -0.8987 0.8480 -3.0556
H -1.2484 2.2974 -2.0858
N 2.5313 0.2007 -1.6285
H -1.6779 -1.1549 -2.3408
H 0.0475 -0.9546 3.9049
O -1.9464 0.5988 -1.2829
C 2.8648 0.7453 -0.4643
N 2.5309 -2.1038 1.5042
C -0.9051 -1.1184 0.8729
H -2.9467 -0.2833 1.2878
N 1.3008 0.3979 -2.1092
H 0.0566 -1.4532 -0.8786
N -0.4113 -0.9264 3.0135
H -0.0110 2.3174 0.3238
H -2.8480 -1.1562 -0.9983
C -1.8667 -0.8153 -1.3214
C -1.9782 -0.5997 1.6307
C 0.7339 1.7365 -0.2021
N -0.8667 -1.4038 -0.4780
H 2.3188 1.9508 1.2391
H 3.8682 0.5258 -0.1290
C 0.4275 1.1373 -1.4282

Structure: N#Cc1[nH]ncc1NCOCc1cccnn1

17
C4H6N6O
O 0.9728 1.7015 -0.8735
N 2.2848 -1.1677 -1.9521
C -0.4528 -0.5013 0.3791
N -0.7818 -2.3221 -0.7317
H 1.5689 2.0117 0.9487
C 0.1216 -1.3210 -0.5668
H -0.7361 -3.1153 -1.3489
N -0.9683 1.8324 1.0350
N 1.2721 1.1873 0.4359
C 1.3225 -1.2434 -1.3115
N -1.8412 -2.1471 0.0532
C 0.0196 0.7684 1.0299
H 0.2609 0.5336 2.0691
H 1.6147 1.2497 -1.4295
H -1.8248 1.4996 1.4600
N -1.6476 -1.0478 0.7258
H -1.1855 2.0814 0.0774

Structure: N#Cc1[nH]nnc1[C@H](N)NO